Geometry and vibrations (computed, isolated molecules, Å, at the energy minimum)

CO[C@@H]1O[C@@H]2CCSC[C@@]12C(F)(F)F, C8H11F3O2S:

Frequencies (harmonic, cm-1): 72, 76, 106, 132, 142, 162, 205, 219, 244, 262, 276, 312, 333, 407, 417, 483, 523, 560, 579, 589, 647, 671, 720, 746, 787, 813, 884, 915, 963, 988, 1008, 1056, 1077, 1085, 1152, 1160, 1178, 1182, 1188, 1203, 1215, 1239, 1254, 1272, 1279, 1291, 1303, 1330, 1362, 1387, 1415, 1470, 1484, 1495, 1498, 1500, 1519, 1519, 2971, 3012, 3023, 3071, 3074, 3090, 3104, 3124, 3135, 3162, 3166
Zero-point energy: 120.5 kcal/mol
Entropy at 298.15 K (vibrations below 60 cm^-1 counted as 60): 471.8 J/(mol K)
Rotational constants (GHz): 0.992, 0.526, 0.468

25
CO[C@@H]1O[C@@H]2CCSC[C@@]12C(F)(F)F
H 3.98 -0.80 1.71
F -0.18 -0.25 -2.53
C 1.01 0.16 0.96
H -2.41 -0.24 -2.15
C -2.63 0.04 -1.13
O 2.31 -0.22 0.75
H 2.49 -1.52 2.35
H -3.72 0.07 -1.02
C -0.35 1.82 -0.72
H -0.15 2.56 0.06
C 0.14 0.45 -0.28
H 0.95 0.97 1.70
F 1.81 0.23 -1.91
H -1.37 0.50 1.20
C -2.01 -0.99 -0.14
C 0.67 -0.32 -1.49
H -1.63 -1.85 -0.70
F 0.89 -1.61 -1.26
H -2.75 -1.34 0.57
C -0.91 -0.27 0.57
C 2.94 -0.61 1.96
O 0.12 -0.92 1.35
H 2.88 0.18 2.70
S -2.19 1.81 -0.90
H 0.11 2.15 -1.64

CO[C@@H]1O[C@@H]2CCSC[C@]12C(F)(F)F, C8H11F3O2S:

Frequencies (harmonic, cm-1): 47, 52, 84, 108, 129, 161, 182, 203, 268, 273, 302, 319, 334, 384, 406, 503, 512, 542, 582, 597, 676, 704, 741, 773, 812, 858, 880, 933, 949, 991, 1010, 1033, 1068, 1080, 1117, 1160, 1182, 1186, 1199, 1213, 1220, 1238, 1260, 1279, 1295, 1307, 1320, 1352, 1382, 1397, 1408, 1453, 1464, 1472, 1484, 1491, 1501, 1520, 3014, 3026, 3035, 3055, 3060, 3088, 3090, 3103, 3123, 3144, 3163
Zero-point energy: 120.5 kcal/mol
Entropy at 298.15 K (vibrations below 60 cm^-1 counted as 60): 480.1 J/(mol K)
Rotational constants (GHz): 0.695, 0.626, 0.453

25
CO[C@@H]1O[C@@H]2CCSC[C@]12C(F)(F)F
H -1.42 -1.63 2.11
C -0.94 1.12 -0.77
H 1.69 -1.76 -3.25
C -1.44 -0.61 1.74
O 0.53 -1.32 0.43
H -0.75 2.07 -1.26
H -1.01 0.36 -1.55
C -0.05 -0.28 1.26
H -2.37 -1.14 -0.15
C 0.23 0.77 0.16
H 2.88 -1.46 -1.96
O 1.00 -0.59 -1.75
F 2.00 1.71 1.41
H -3.51 -0.64 1.11
H 1.54 -2.60 -1.69
H 2.20 -0.23 -0.15
H -1.68 0.05 2.58
C 1.14 -0.34 -0.41
C -2.52 -0.45 0.68
F 0.17 2.84 1.28
F 1.47 2.68 -0.43
C 1.83 -1.67 -2.18
S -2.54 1.24 0.05
C 0.96 2.00 0.61
H 0.60 -0.11 2.13